Computed conformers (isolated molecules, atoms numbered as in the SMILES, hydrogens last, from a machine-learned potential, ±0.1 kcal/mol)

C=C[C@@H](N/C=C/[N+](=O)[O-])P(C)C:

conformer  shape                                                                                     energy above the lowest (kcal/mol)
1          C1-C2-C3-N4 127°; C2-C3-N4-C5 -73°; C3-N4-C5-C6 -5°; C5-C6-N7-O8 1°; C2-C3-P10-C11 162°   0.00
2          C1-C2-C3-N4 141°; C2-C3-N4-C5 -69°; C3-N4-C5-C6 9°; C5-C6-N7-O8 179°; C2-C3-P10-C11 67°   0.12
3          C1-C2-C3-N4 -8°; C2-C3-N4-C5 -80°; C3-N4-C5-C6 3°; C5-C6-N7-O8 -179°; C2-C3-P10-C11 178°  0.52
4          C1-C2-C3-N4 -6°; C2-C3-N4-C5 -78°; C3-N4-C5-C6 166°; C5-C6-N7-O8 180°; C2-C3-P10-C11 56°  1.57
5          C1-C2-C3-N4 1°; C2-C3-N4-C5 -99°; C3-N4-C5-C6 170°; C5-C6-N7-O8 179°; C2-C3-P10-C11 -80°  1.79

C=C[C@@H](N/C=C/[N+](=O)[O-])S(C)(=O)=O:

conformer  shape                                                                                                                       energy above the lowest (kcal/mol)
1          C1-C2-C3-N4 125°; C2-C3-N4-C5 -78°; C3-N4-C5-C6 -8°; C5-C6-N7-O8 0°; C2-C3-S10-C11 168°                                     0.00
2          C1-C2-C3-N4 153°; C2-C3-N4-C5 -68°; C3-N4-C5-C6 12°; C5-C6-N7-O8 179°; C2-C3-S10-C11 -44°; hydrogen bond N4-H···O13 2.18 Å  0.06
3          C1-C2-C3-N4 6°; C2-C3-N4-C5 -90°; C3-N4-C5-C6 165°; C5-C6-N7-O8 0°; C2-C3-S10-C11 167°                                      0.31
4          C1-C2-C3-N4 18°; C2-C3-N4-C5 56°; C3-N4-C5-C6 157°; C5-C6-N7-O8 -178°; C2-C3-S10-C11 -62°                                   1.01
5          C1-C2-C3-N4 11°; C2-C3-N4-C5 -159°; C3-N4-C5-C6 -166°; C5-C6-N7-O8 -178°; C2-C3-S10-C11 -65°                                1.39

C=C[C@@H](N/C=C\[N+](=O)[O-])S(C)(=O)=O:

conformer  shape                                                                                                                        energy above the lowest (kcal/mol)
1          C1-C2-C3-N4 7°; C2-C3-N4-C5 -161°; C3-N4-C5-C6 -170°; C5-C6-N7-O8 0°; C2-C3-S10-C11 -66°; hydrogen bond N4-H···O8 1.90 Å     0.00
2          C1-C2-C3-N4 15°; C2-C3-N4-C5 58°; C3-N4-C5-C6 174°; C5-C6-N7-O8 -1°; C2-C3-S10-C11 175°; hydrogen bond N4-H···O8 1.91 Å      1.64
3          C1-C2-C3-N4 129°; C2-C3-N4-C5 -163°; C3-N4-C5-C6 -172°; C5-C6-N7-O8 180°; C2-C3-S10-C11 61°; hydrogen bond N4-H···O9 1.93 Å  2.45
4          C1-C2-C3-N4 0°; C2-C3-N4-C5 -156°; C3-N4-C5-C6 -170°; C5-C6-N7-O8 0°; C2-C3-S10-C11 53°; hydrogen bond N4-H···O8 1.93 Å      3.60

C=C[C@@H](N/C=C/[N+](=O)[O-])c1ccc(C)cc1:

conformer  shape                                                                                        energy above the lowest (kcal/mol)
1          C1-C2-C3-N4 -6°; C2-C3-N4-C5 -79°; C3-N4-C5-C6 10°; C5-C6-N7-O8 -1°; C2-C3-C10-C11 131°      0.00
2          C1-C2-C3-N4 115°; C2-C3-N4-C5 -170°; C3-N4-C5-C6 -11°; C5-C6-N7-O8 180°; C2-C3-C10-C11 92°   0.36
3          C1-C2-C3-N4 116°; C2-C3-N4-C5 -169°; C3-N4-C5-C6 -11°; C5-C6-N7-O8 -178°; C2-C3-C10-C11 91°  0.38
4          C1-C2-C3-N4 127°; C2-C3-N4-C5 -73°; C3-N4-C5-C6 9°; C5-C6-N7-O8 -180°; C2-C3-C10-C11 116°    0.87
5          C1-C2-C3-N4 121°; C2-C3-N4-C5 -74°; C3-N4-C5-C6 -3°; C5-C6-N7-O8 0°; C2-C3-C10-C11 -170°     1.05

C=C[C@@H](N/C=C\[N+](=O)[O-])c1ccc(C)cc1:

conformer  shape                                                                                                                       energy above the lowest (kcal/mol)
1          C1-C2-C3-N4 -12°; C2-C3-N4-C5 156°; C3-N4-C5-C6 171°; C5-C6-N7-O8 0°; C2-C3-C10-C11 126°; hydrogen bond N4-H···O8 1.93 Å    0.00
2          C1-C2-C3-N4 -2°; C2-C3-N4-C5 -83°; C3-N4-C5-C6 170°; C5-C6-N7-O8 1°; C2-C3-C10-C11 -46°; hydrogen bond N4-H···O8 1.96 Å     0.03
3          C1-C2-C3-N4 121°; C2-C3-N4-C5 -45°; C3-N4-C5-C6 -172°; C5-C6-N7-O8 -1°; C2-C3-C10-C11 103°; hydrogen bond N4-H···O8 1.95 Å  0.14
4          C1-C2-C3-N4 -125°; C2-C3-N4-C5 38°; C3-N4-C5-C6 171°; C5-C6-N7-O8 180°; C2-C3-C10-C11 85°; hydrogen bond N4-H···O9 1.94 Å   0.38
5          C1-C2-C3-N4 6°; C2-C3-N4-C5 -151°; C3-N4-C5-C6 -168°; C5-C6-N7-O8 179°; C2-C3-C10-C11 122°; hydrogen bond N4-H···O9 1.94 Å  0.64

C=C[C@@H](N/C=C/[N+](=O)[O-])c1ccc([N+](=O)[O-])cc1:

conformer  shape                                                                                         energy above the lowest (kcal/mol)
1          C1-C2-C3-N4 117°; C2-C3-N4-C5 -168°; C3-N4-C5-C6 -12°; C5-C6-N7-O8 -179°; C2-C3-C10-C11 -89°  0.00
2          C1-C2-C3-N4 -6°; C2-C3-N4-C5 -80°; C3-N4-C5-C6 11°; C5-C6-N7-O8 0°; C2-C3-C10-C11 130°        0.31
3          C1-C2-C3-N4 130°; C2-C3-N4-C5 -74°; C3-N4-C5-C6 10°; C5-C6-N7-O8 180°; C2-C3-C10-C11 112°     1.07
4          C1-C2-C3-N4 16°; C2-C3-N4-C5 -168°; C3-N4-C5-C6 3°; C5-C6-N7-O8 0°; C2-C3-C10-C11 88°         1.14